Proton affinities of COCC1CCC(SC)CC1 (calculated, gas phase, 298.15 K, machine-learned potential, ±0.5 kcal/mol)

{"ion_formed": "COCC1CCC([SH+]C)CC1", "atom": "S", "proton_affinity_kcal_per_mol": 208.3}